Distorted molecules, computed positions (Å) and forces (meV/Å, ±9). Atoms in the order of the SMILES, hydrogens last

N#C[C@](N)(S)C[C@@H]1CO1:

Energy above the relaxed shape: 1522 meV

atom x y z Fx Fy Fz
N1 2.280 -2.372 1.059 11342 -20590 9921
C2 1.828 -1.552 0.662 -11391 20633 -9934
C3 1.144 -0.359 0.133 46 -55 58
N4 1.348 -0.290 -1.287 -27 6 -2
S5 1.899 1.117 0.974 -26 -5 -19
C6 -0.357 -0.481 0.436 54 2 7
C7 -1.142 0.745 0.076 -20 30 -4
C8 -2.447 0.638 -0.572 25 -41 -5
O9 -1.291 1.013 -1.328 -7 -5 10
H10 0.728 0.388 -1.710 21 -7 -5
H11 2.309 -0.086 -1.521 0 6 -10
H12 1.799 0.662 2.230 8 5 3
H13 -0.730 -1.340 -0.124 -8 -1 -6
H14 -0.486 -0.684 1.500 -2 1 -12
H15 -0.934 1.634 0.659 -1 -20 -6
H16 -2.840 -0.344 -0.803 6 15 -4
H17 -3.174 1.426 -0.440 -19 24 5

OB(O)[C@H](Cl)CCc1ccc(F)cc1:

Energy above the relaxed shape: 297 meV

atom x y z Fx Fy Fz
O1 -0.086 2.593 0.286 1824 714 -135
B2 -0.616 1.756 -0.592 -2972 -1016 336
O3 -1.950 1.379 -0.399 1235 198 -360
C4 0.238 1.326 -1.810 -27 -411 -1144
Cl5 -0.731 0.293 -2.988 174 176 366
C6 1.554 0.653 -1.498 921 -17 -613
C7 1.488 -0.788 -1.003 -73 321 915
C8 0.557 -0.970 0.177 1237 1007 169
C9 -0.559 -1.724 0.059 -2492 -1073 855
C10 -1.475 -1.905 1.137 633 709 -196
C11 -1.217 -1.256 2.326 549 -482 -477
F12 -2.027 -1.396 3.383 -152 16 -53
C13 -0.053 -0.520 2.474 93 1115 1167
C14 0.797 -0.331 1.408 596 -438 -402
H15 -0.614 2.843 1.017 -862 162 799
H16 -2.231 0.753 -1.076 33 108 92
H17 0.413 2.215 -2.415 197 73 119
H18 2.186 0.661 -2.409 -253 53 465
H19 2.062 1.266 -0.750 -31 108 -22
H20 2.509 -1.098 -0.720 -401 -6 -266
H21 1.102 -1.410 -1.783 129 -447 -558
H22 -0.858 -2.180 -0.867 276 -147 -355
H23 -2.384 -2.460 1.049 -237 -323 -244
H24 0.135 -0.020 3.440 -76 -394 -605
H25 1.717 0.244 1.512 -324 -4 149

CP(C)(=O)COC(F)(F)F:

Energy above the relaxed shape: 992 meV

atom x y z Fx Fy Fz
C1 -0.778 -1.971 -0.457 -449 2580 2905
P2 0.772 -1.090 -0.162 -538 754 191
C3 1.157 -0.299 -1.701 1456 -227 460
O4 1.880 -1.867 0.397 353 -399 248
C5 0.400 0.347 0.958 -3850 -3181 935
O6 -0.762 1.092 0.366 3333 -3329 -857
C7 -1.093 2.108 1.076 2114 1765 -66
F8 -1.533 1.811 2.226 -2157 -1060 3183
F9 -0.061 2.932 1.365 741 525 -543
F10 -1.935 2.749 0.374 -2468 2035 -1026
H11 -1.088 -2.397 0.528 13 348 -814
H12 -0.630 -2.728 -1.122 364 -1978 -1937
H13 -1.495 -1.206 -0.811 107 -636 152
H14 0.485 0.367 -2.127 -1608 1091 -421
H15 2.095 0.227 -1.605 346 247 371
H16 1.379 -1.048 -2.411 69 -1099 -859
H17 1.289 0.877 1.086 1058 1360 186
H18 0.005 -0.132 1.983 1116 1204 -2109

O=[N+]([O-])c1ccc(CCCCl)cc1:

Energy above the relaxed shape: 393 meV

atom x y z Fx Fy Fz
O1 3.516 -1.855 -2.192 1702 -1363 459
N2 2.586 -1.249 -2.613 -1501 2572 -2065
O3 2.502 -0.723 -3.757 322 -1116 1372
C4 1.494 -0.954 -1.717 -2560 1242 71
C5 0.377 -0.198 -2.189 755 -405 -529
C6 -0.685 0.078 -1.315 564 -103 -873
C7 -0.638 -0.426 -0.027 -298 -31 1555
C8 -1.791 -0.103 0.922 1163 532 890
C9 -1.704 1.385 1.435 387 -1325 927
C10 -0.414 1.680 2.202 213 280 -485
Cl11 -0.200 0.681 3.658 -92 -197 67
C12 0.490 -1.152 0.459 -1700 1140 -988
C13 1.524 -1.382 -0.393 1729 -874 -1159
H14 0.356 0.124 -3.248 70 -205 944
H15 -1.544 0.672 -1.670 537 -465 279
H16 -1.726 -0.766 1.814 -265 359 -682
H17 -2.735 -0.228 0.419 -359 -179 -97
H18 -2.530 1.580 2.138 34 38 -595
H19 -1.703 2.047 0.587 -319 437 -306
H20 0.464 1.516 1.572 -115 -64 124
H21 -0.382 2.711 2.554 -134 -93 -108
H22 0.487 -1.500 1.460 74 -249 690
H23 2.414 -1.959 -0.162 -206 68 513

C=C[C@H](C#N)C[C@H](C=C)[C@@H]1CO1:

Energy above the relaxed shape: 6697 meV

atom x y z Fx Fy Fz
C1 -2.828 2.381 0.669 -30 11191 2559
C2 -2.283 1.322 0.618 -4168 -12926 -3609
C3 -1.055 0.721 0.822 4958 -1762 -320
C4 -0.120 1.750 1.344 -8729 -9914 -3688
N5 0.609 2.490 1.597 9125 9416 3458
C6 -0.419 0.090 -0.567 2269 3857 356
C7 1.004 -0.528 -0.378 -2259 -175 -2802
C8 1.580 -0.951 -1.852 4249 1592 16174
C9 0.939 -1.002 -2.813 -7746 -610 -17884
C10 1.095 -1.620 0.621 -6772 -2045 -2958
C11 1.571 -1.450 1.986 -326 3062 -1055
O12 2.273 -2.072 0.848 4988 -1307 2754
H13 -2.094 3.111 1.113 -882 321 -433
H14 -3.731 2.827 0.432 -1745 -157 -526
H15 -3.193 0.409 0.170 2810 2010 1074
H16 -1.016 -0.157 1.508 -523 753 -219
H17 -0.287 0.982 -1.406 -652 -2228 2224
H18 -1.036 -0.653 -0.921 -1820 -1370 -785
H19 1.570 0.215 0.038 1997 2144 573
H20 2.447 -1.414 -1.694 3720 -1328 46
H21 -0.058 -0.631 -3.111 469 -116 1031
H22 1.443 -1.330 -3.890 -1043 397 2841
H23 0.307 -2.566 0.385 1418 2505 734
H24 1.032 -2.024 2.696 476 -846 718
H25 1.795 -0.328 2.227 216 -2463 -265

NC(=O)[C@H]1CC[C@@H](OC(F)(F)F)C1=O:

Energy above the relaxed shape: 1816 meV

atom x y z Fx Fy Fz
N1 -1.510 -2.670 -0.930 -5305 -5063 1190
C2 -1.147 -1.588 -1.520 5536 -1113 3882
O3 -1.689 -1.022 -2.341 -4075 3852 -5587
C4 0.274 -1.165 -1.035 -2370 3861 -602
C5 0.590 0.235 -1.668 2302 449 1922
C6 0.193 1.349 -0.585 -3636 -4872 -809
C7 0.548 0.586 0.692 793 520 257
O8 -0.171 0.914 1.840 -673 2897 976
C9 0.392 2.001 2.560 1254 -5174 -392
F10 -0.383 2.272 3.512 -1988 646 2093
F11 0.727 3.071 1.956 233 1592 -1907
F12 1.538 1.462 3.069 259 670 303
C13 0.241 -0.906 0.432 1434 1651 -1210
O14 0.081 -1.709 1.281 -537 -1415 1653
H15 -1.124 -3.041 -0.088 646 303 257
H16 -2.530 -3.055 -1.095 2910 1296 175
H17 0.977 -1.851 -1.305 1711 -2090 -567
H18 0.140 0.407 -2.616 -280 -43 -631
H19 1.716 0.275 -1.732 -1024 61 -386
H20 -0.981 1.377 -0.697 2074 194 614
H21 0.555 2.288 -0.749 1292 2278 -258
H22 1.622 0.713 1.006 -558 -500 -975